Enthalpies of homolysis, calculated (gas phase, 298.15 K, some bonds left out, ±0.02 eV)

**CCCB(O)O**

bond: radicals formed; enthalpy of homolysis (eV)
C-C: [CH3] (methyl radical) + [CH2]CB(O)O; 3.782
C-C: [CH2]C (ethyl radical) + [CH2]B(O)O; 3.610
C-B: [CH2]CC + O[B]O; 4.431
B-O: CCC[B]O + [OH] (hydroxyl radical); 6.441
C-H: [CH2]CCB(O)O + [H] (hydrogen atom); 4.340
C-H: C[CH]CB(O)O + [H] (hydrogen atom); 4.195
C-H: CC[CH]B(O)O + [H] (hydrogen atom); 4.079
O-H: CCCB([O])O + [H] (hydrogen atom); 4.911

**COC(C)(Oc1c(Cl)ccc2c(C)ccc(C)c12)C(C)=O**

C-O: C[O] (methoxy radical) + C[C](Oc1c(Cl)ccc2c(C)ccc(C)c12)C(C)=O; 3.059
C-C: CO[C](Oc1c(Cl)ccc2c(C)ccc(C)c12)C(C)=O + [CH3] (methyl radical); 3.115
C-O: CO[C](C)C(C)=O + Cc1ccc(C)c2c([O])c(Cl)ccc12; 1.835
C-Cl: COC(C)(Oc1[c]ccc2c(C)ccc(C)c12)C(C)=O + [Cl] (chlorine atom); 3.945
C-C: COC(C)(Oc1c(Cl)ccc2[c]ccc(C)c12)C(C)=O + [CH3] (methyl radical); 4.504
C-C: COC(C)(Oc1c(Cl)ccc2c(C)cc[c]c12)C(C)=O + [CH3] (methyl radical); 4.265
C-C: CO[C](C)Oc1c(Cl)ccc2c(C)ccc(C)c12 + C[C]=O (acetyl radical); 3.211
C-C: COC(C)([C]=O)Oc1c(Cl)ccc2c(C)ccc(C)c12 + [CH3] (methyl radical); 3.659
C-H: [CH2]OC(C)(Oc1c(Cl)ccc2c(C)ccc(C)c12)C(C)=O + [H] (hydrogen atom); 4.236
C-H: [CH2]C(OC)(Oc1c(Cl)ccc2c(C)ccc(C)c12)C(C)=O + [H] (hydrogen atom); 4.502
C-H: COC(C)(Oc1c(Cl)[c]cc2c(C)ccc(C)c12)C(C)=O + [H] (hydrogen atom); 4.952
C-H: COC(C)(Oc1c(Cl)c[c]c2c(C)ccc(C)c12)C(C)=O + [H] (hydrogen atom); 4.885
C-H: [CH2]c1ccc(C)c2c(OC(C)(OC)C(C)=O)c(Cl)ccc12 + [H] (hydrogen atom); 3.848
C-H: COC(C)(Oc1c(Cl)ccc2c(C)[c]cc(C)c12)C(C)=O + [H] (hydrogen atom); 4.866
C-H: COC(C)(Oc1c(Cl)ccc2c(C)c[c]c(C)c12)C(C)=O + [H] (hydrogen atom); 4.865
C-H: [CH2]c1ccc(C)c2ccc(Cl)c(OC(C)(OC)C(C)=O)c12 + [H] (hydrogen atom); 3.791
C-H: [CH2]C(=O)C(C)(OC)Oc1c(Cl)ccc2c(C)ccc(C)c12 + [H] (hydrogen atom); 4.206

**OCc1ccc(S)nn1**

C-O: [OH] (hydroxyl radical) + [CH2]c1ccc(S)nn1; 3.642
C-C: [CH2]O + Sc1cc[c]nn1; 4.304
C-S: OCc1cc[c]nn1 + [SH] (sulfanyl radical); 3.746
O-H: [O]Cc1ccc(S)nn1 + [H] (hydrogen atom); 4.607
C-H: O[CH]c1ccc(S)nn1 + [H] (hydrogen atom); 3.452
C-H: OCc1[c]cc(S)nn1 + [H] (hydrogen atom); 4.846
C-H: OCc1c[c]c(S)nn1 + [H] (hydrogen atom); 4.862
S-H: OCc1ccc([S])nn1 + [H] (hydrogen atom); 3.779

**CC(=O)OCNC(=O)c1ccccc1**

C-C: [CH3] (methyl radical) + O=[C]OCNC(=O)c1ccccc1; 4.123
C-O: C[C]=O (acetyl radical) + [O]CNC(=O)c1ccccc1; 4.389
C-O: CC([O])=O + [CH2]NC(=O)c1ccccc1; 3.725
C-N: [CH2]OC(C)=O + [NH]C(=O)c1ccccc1; 4.245
C-N: CC(=O)OC[NH] + O=[C]c1ccccc1; 4.266
C-C: CC(=O)OCN[C]=O + [c]1ccccc1 (phenyl radical); 4.419
C-H: [CH2]C(=O)OCNC(=O)c1ccccc1 + [H] (hydrogen atom); 4.271
C-H: CC(=O)O[CH]NC(=O)c1ccccc1 + [H] (hydrogen atom); 4.239
N-H: CC(=O)OC[N]C(=O)c1ccccc1 + [H] (hydrogen atom); 4.727
C-H: CC(=O)OCNC(=O)c1[c]cccc1 + [H] (hydrogen atom); 4.813
C-H: CC(=O)OCNC(=O)c1c[c]ccc1 + [H] (hydrogen atom); 4.894
C-H: CC(=O)OCNC(=O)c1cc[c]cc1 + [H] (hydrogen atom); 4.896

**CCc1ncccc1N**

C-C: [CH3] (methyl radical) + [CH2]c1ncccc1N; 3.374
C-C: [CH2]C (ethyl radical) + Nc1[c]nccc1; 4.240
C-N: CCc1[c]cccn1 + [NH2] (amino radical); 4.492
C-H: [CH2]Cc1ncccc1N + [H] (hydrogen atom); 4.366
C-H: C[CH]c1ncccc1N + [H] (hydrogen atom); 3.781
C-H: CCc1n[c]ccc1N + [H] (hydrogen atom); 4.684
C-H: CCc1nc[c]cc1N + [H] (hydrogen atom); 4.901
C-H: CCc1ncc[c]c1N + [H] (hydrogen atom); 4.873
N-H: CCc1ncccc1[NH] + [H] (hydrogen atom); 3.924

**CS(=O)(=O)C1CCCC1 (methylsulfonylcyclopentane)**

C-S: [CH3] (methyl radical) + O=[S](=O)C1CCCC1; 3.103
C-S: C[S](=O)=O + [CH]1CCCC1; 3.066
C-H: [CH2]S(=O)(=O)C1CCCC1 + [H] (hydrogen atom); 4.537
C-H: CS(=O)(=O)[C]1CCCC1 + [H] (hydrogen atom); 4.183
C-H: CS(=O)(=O)C1[CH]CCC1 + [H] (hydrogen atom); 4.215
C-H: CS(=O)(=O)C1C[CH]CC1 + [H] (hydrogen atom); 4.255